**Bond strengths (computed, gas phase, 298.15 K, some bonds left out, ±0.02 eV)**

CSC(Nc1ccc(C(F)(F)F)cc1)C(=O)O

bond	radicals formed	bond dissociation enthalpy (eV)
C-F	CSC(Nc1ccc([C](F)F)cc1)C(=O)O + [F]	5.138
C-H	CSC(Nc1c[c]c(C(F)(F)F)cc1)C(=O)O + [H]	4.883
C-H	CSC(Nc1[c]cc(C(F)(F)F)cc1)C(=O)O + [H]	4.883
C-C	CSC(Nc1cc[c]cc1)C(=O)O + F[C](F)F	4.818
C-O	CSC([C]=O)Nc1ccc(C(F)(F)F)cc1 + [OH]	4.724
C-N	CSC([NH])C(=O)O + FC(F)(F)c1cc[c]cc1	4.419
C-H	[CH2]SC(Nc1ccc(C(F)(F)F)cc1)C(=O)O + [H]	4.167
N-H	CSC([N]c1ccc(C(F)(F)F)cc1)C(=O)O + [H]	3.931
C-H	CS[C](Nc1ccc(C(F)(F)F)cc1)C(=O)O + [H]	3.509
C-C	CS[CH]Nc1ccc(C(F)(F)F)cc1 + O=[C]O	3.455
C-S	[CH3] + O=C(O)C([S])Nc1ccc(C(F)(F)F)cc1	3.266
C-N	CS[CH]C(=O)O + [NH]c1ccc(C(F)(F)F)cc1	2.643
C-S	C[S] + O=C(O)[CH]Nc1ccc(C(F)(F)F)cc1	2.243

CSNC(C(=O)O)P(C)C

bond	radicals formed	bond dissociation enthalpy (eV)
C-O	CSNC([C]=O)P(C)C + [OH]	4.720
C-H	[CH2]P(C)C(NSC)C(=O)O + [H]	4.284
C-H	[CH2]SNC(C(=O)O)P(C)C + [H]	4.093
C-H	CSN[C](C(=O)O)P(C)C + [H]	3.627
C-C	CSN[CH]P(C)C + O=[C]O	3.543
N-H	CS[N]C(C(=O)O)P(C)C + [H]	3.483
C-P	C[P]C(NSC)C(=O)O + [CH3]	3.277
N-S	C[S] + CP(C)C([NH])C(=O)O	2.674
C-S	[CH3] + CP(C)C(N[S])C(=O)O	2.568
C-N	CS[NH] + CP(C)[CH]C(=O)O	2.354
C-P	CSN[CH]C(=O)O + C[P]C	2.348

CSNC(O)C(=O)O

bond	radicals formed	bond dissociation enthalpy (eV)
C-O	CSNC(O)[C]=O + [OH]	4.827
O-H	CSNC([O])C(=O)O + [H]	4.743
C-H	[CH2]SNC(O)C(=O)O + [H]	4.121
C-C	CSN[CH]O + O=[C]O	3.768
N-H	CS[N]C(O)C(=O)O + [H]	3.655
C-H	CSN[C](O)C(=O)O + [H]	3.597
C-O	CSN[CH]C(=O)O + [OH]	3.488
N-S	C[S] + [NH]C(O)C(=O)O	2.846
C-S	[CH3] + O=C(O)C(O)N[S]	2.695
C-N	CS[NH] + O=C(O)[CH]O	2.348

C[Si](C)(C)C(NS)C(=O)O

bond	radicals formed	bond dissociation enthalpy (eV)
C-O	C[Si](C)(C)C([C]=O)NS + [OH]	4.722
C-H	[CH2][Si](C)(C)C(NS)C(=O)O + [H]	4.388
C-Si	[CH3] + C[Si](C)C(NS)C(=O)O	4.058
C-C	C[Si](C)(C)[CH]NS + O=[C]O	3.655
N-H	C[Si](C)(C)C([N]S)C(=O)O + [H]	3.641
C-H	C[Si](C)(C)[C](NS)C(=O)O + [H]	3.587
C-Si	C[Si](C)C + O=C(O)[CH]NS	3.229
S-H	C[Si](C)(C)C(N[S])C(=O)O + [H]	3.096
C-N	C[Si](C)(C)[CH]C(=O)O + [NH]S	2.742
N-S	C[Si](C)(C)C([NH])C(=O)O + [SH]	2.602

C[Si](C)(C)C(N[SiH3])C(=O)O

bond	radicals formed	bond dissociation enthalpy (eV)
C-O	C[Si](C)(C)C([C]=O)N[SiH3] + [OH]	4.695
C-H	[CH2][Si](C)(C)C(N[SiH3])C(=O)O + [H]	4.398
N-H	C[Si](C)(C)C([N][SiH3])C(=O)O + [H]	4.148
C-Si	[CH3] + C[Si](C)C(N[SiH3])C(=O)O	4.034
N-Si	C[Si](C)(C)C([NH])C(=O)O + [SiH3]	3.977
Si-H	C[Si](C)(C)C(N[SiH2])C(=O)O + [H]	3.896
C-N	C[Si](C)(C)[CH]C(=O)O + [NH][SiH3]	3.614
C-C	C[Si](C)(C)[CH]N[SiH3] + O=[C]O	3.530
C-H	C[Si](C)(C)[C](N[SiH3])C(=O)O + [H]	3.356
C-Si	C[Si](C)C + O=C(O)[CH]N[SiH3]	3.022

C[Si](C)(C)NC(C(=O)O)C(F)F

bond	radicals formed	bond dissociation enthalpy (eV)
C-F	C[Si](C)(C)NC([CH]F)C(=O)O + [F]	5.260
C-O	C[Si](C)(C)NC([C]=O)C(F)F + [OH]	4.790
N-Si	C[Si](C)C + [NH]C(C(=O)O)C(F)F	4.669
N-H	C[Si](C)(C)[N]C(C(=O)O)C(F)F + [H]	4.572
C-H	C[Si](C)(C)NC([C](F)F)C(=O)O + [H]	4.528
C-H	[CH2][Si](C)(C)NC(C(=O)O)C(F)F + [H]	4.400
C-Si	[CH3] + C[Si](C)NC(C(=O)O)C(F)F	4.059
C-N	C[Si](C)(C)[NH] + O=C(O)[CH]C(F)F	3.890
C-C	C[Si](C)(C)N[CH]C(F)F + O=[C]O	3.547
C-H	C[Si](C)(C)N[C](C(=O)O)C(F)F + [H]	3.420
C-C	C[Si](C)(C)N[CH]C(=O)O + F[CH]F	3.139

C[Si](C)(C)NC(Cc1ccccc1)C(=O)O

bond	radicals formed	bond dissociation enthalpy (eV)
C-H	C[Si](C)(C)NC(Cc1[c]cccc1)C(=O)O + [H]	4.904
C-H	C[Si](C)(C)NC(Cc1cc[c]cc1)C(=O)O + [H]	4.897
C-H	C[Si](C)(C)NC(Cc1c[c]ccc1)C(=O)O + [H]	4.888
C-O	C[Si](C)(C)NC([C]=O)Cc1ccccc1 + [OH]	4.749
N-Si	C[Si](C)C + [NH]C(Cc1ccccc1)C(=O)O	4.616
C-C	[CH2]C(N[Si](C)(C)C)C(=O)O + [c]1ccccc1	4.580
N-H	C[Si](C)(C)[N]C(Cc1ccccc1)C(=O)O + [H]	4.471
C-H	[CH2][Si](C)(C)NC(Cc1ccccc1)C(=O)O + [H]	4.399
C-Si	[CH3] + C[Si](C)NC(Cc1ccccc1)C(=O)O	4.088
C-H	C[Si](C)(C)NC([CH]c1ccccc1)C(=O)O + [H]	4.010
C-N	C[Si](C)(C)[NH] + O=C(O)[CH]Cc1ccccc1	3.808
C-C	C[Si](C)(C)N[CH]Cc1ccccc1 + O=[C]O	3.713
C-H	C[Si](C)(C)N[C](Cc1ccccc1)C(=O)O + [H]	3.428
C-C	C[Si](C)(C)N[CH]C(=O)O + [CH2]c1ccccc1	2.516

Cc1ccc(C(N)C(=O)O)cc1

bond	radicals formed	bond dissociation enthalpy (eV)
C-H	Cc1[c]cc(C(N)C(=O)O)cc1 + [H]	4.883
C-H	Cc1c[c]c(C(N)C(=O)O)cc1 + [H]	4.847
O-H	Cc1ccc(C(N)C([O])=O)cc1 + [H]	4.733
C-O	Cc1ccc(C(N)[C]=O)cc1 + [OH]	4.718
C-C	[CH3] + NC(C(=O)O)c1cc[c]cc1	4.483
N-H	Cc1ccc(C([NH])C(=O)O)cc1 + [H]	4.383
C-H	[CH2]c1ccc(C(N)C(=O)O)cc1 + [H]	3.870
C-C	Cc1cc[c]cc1 + N[CH]C(=O)O	3.552
C-H	Cc1ccc([C](N)C(=O)O)cc1 + [H]	3.185
C-C	Cc1ccc([CH]N)cc1 + O=[C]O	3.154
C-N	Cc1ccc([CH]C(=O)O)cc1 + [NH2]	2.995